## Bond dissociation enthalpies (calculated, gas phase, 298.15 K, ±0.02 eV)

### CSC1CN(S(C)(=O)=O)CCO1

| bond | radicals formed | bond dissociation enthalpy (eV) |
| --- | --- | --- |
| C-S | [CH3] + CS(=O)(=O)N1CCOC([S])C1 | 3.247 |
| C-S | C[S] + CS(=O)(=O)N1C[CH]OCC1 | 3.113 |
| N-S | CSC1C[N]CCO1 + C[S](=O)=O | 3.090 |
| C-S | CSC1CN([S](=O)=O)CCO1 + [CH3] | 3.213 |
| C-H | [CH2]SC1CN(S(C)(=O)=O)CCO1 + [H] | 4.134 |
| C-H | CS[C]1CN(S(C)(=O)=O)CCO1 + [H] | 4.036 |
| C-H | CSC1[CH]N(S(C)(=O)=O)CCO1 + [H] | 4.060 |
| C-H | [CH2]S(=O)(=O)N1CCOC(SC)C1 + [H] | 4.491 |
| C-H | CSC1CN(S(C)(=O)=O)[CH]CO1 + [H] | 4.146 |
| C-H | CSC1CN(S(C)(=O)=O)C[CH]O1 + [H] | 4.256 |

### NCCC=NCC=O

| bond | radicals formed | bond dissociation enthalpy (eV) |
| --- | --- | --- |
| C-N | [NH2] + [CH2]CC=NCC=O | 3.770 |
| C-C | [CH2]N + [CH2]C=NCC=O | 3.144 |
| C-C | [CH2]CN + [CH]=NCC=O | 4.019 |
| C-N | [N]=CCCN + [CH2]C=O | 2.918 |
| C-C | [CH2]N=CCCN + [CH]=O | 3.084 |
| N-H | [NH]CCC=NCC=O + [H] | 4.391 |
| C-H | N[CH]CC=NCC=O + [H] | 4.032 |
| C-H | NC[CH]C=NCC=O + [H] | 3.899 |
| C-H | NCC[C]=NCC=O + [H] | 4.217 |
| C-H | NCCC=N[CH]C=O + [H] | 3.565 |
| C-H | NCCC=NC[C]=O + [H] | 3.909 |

### NC(=O)C(CBr)C(=O)NCc1ccccc1

| bond | radicals formed | bond dissociation enthalpy (eV) |
| --- | --- | --- |
| C-N | [NH2] + O=[C]C(CBr)C(=O)NCc1ccccc1 | 4.450 |
| C-C | N[C]=O + O=C([CH]CBr)NCc1ccccc1 | 3.566 |
| C-C | NC(=O)[CH]C(=O)NCc1ccccc1 + [CH2]Br | 3.564 |
| C-Br | [CH2]C(C(N)=O)C(=O)NCc1ccccc1 + [Br] | 3.111 |
| C-C | NC(=O)[CH]CBr + O=[C]NCc1ccccc1 | 3.618 |
| C-N | NC(=O)C([C]=O)CBr + [NH]Cc1ccccc1 | 4.414 |
| C-N | [NH]C(=O)C(CBr)C(N)=O + [CH2]c1ccccc1 | 3.810 |
| C-C | [CH2]NC(=O)C(CBr)C(N)=O + [c]1ccccc1 | 4.190 |
| N-H | [NH]C(=O)C(CBr)C(=O)NCc1ccccc1 + [H] | 4.997 |
| C-H | NC(=O)[C](CBr)C(=O)NCc1ccccc1 + [H] | 3.867 |
| C-H | NC(=O)C([CH]Br)C(=O)NCc1ccccc1 + [H] | 4.357 |
| N-H | NC(=O)C(CBr)C(=O)[N]Cc1ccccc1 + [H] | 4.762 |
| C-H | NC(=O)C(CBr)C(=O)N[CH]c1ccccc1 + [H] | 3.625 |
| C-H | NC(=O)C(CBr)C(=O)NCc1[c]cccc1 + [H] | 4.882 |
| C-H | NC(=O)C(CBr)C(=O)NCc1c[c]ccc1 + [H] | 4.888 |
| C-H | NC(=O)C(CBr)C(=O)NCc1cc[c]cc1 + [H] | 4.897 |